# Enthalpies of homolysis of C=CC=C([SiH3])C=O (calculated, isolated molecules, 298.15 K, from a machine-learned potential, ±1.8 kJ/mol)

{"bond": "C-H", "radicals_formed": "C=CC=C([SiH3])[C]=O + hydrogen atom ([H])", "enthalpy_of_homolysis_kj_per_mol": 377.6}
{"bond": "Si-H", "radicals_formed": "C=CC=C([SiH2])C=O + hydrogen atom ([H])", "enthalpy_of_homolysis_kj_per_mol": 378.4}
{"bond": "C-C", "radicals_formed": "C=CC=[C][SiH3] + formyl radical ([CH]=O)", "enthalpy_of_homolysis_kj_per_mol": 380.6}
{"bond": "C-H", "radicals_formed": "C=[C]C=C([SiH3])C=O + hydrogen atom ([H])", "enthalpy_of_homolysis_kj_per_mol": 408.0}
{"bond": "C-Si", "radicals_formed": "C=CC=[C]C=O + [SiH3]", "enthalpy_of_homolysis_kj_per_mol": 417.1}
{"bond": "C-H", "radicals_formed": "C=C[C]=C([SiH3])C=O + hydrogen atom ([H])", "enthalpy_of_homolysis_kj_per_mol": 417.2}
{"bond": "C-H", "radicals_formed": "[CH]=CC=C([SiH3])C=O + hydrogen atom ([H])", "enthalpy_of_homolysis_kj_per_mol": 468.7}
{"bond": "C-C", "radicals_formed": "vinyl radical ([CH]=C) + [CH]=C([SiH3])C=O", "enthalpy_of_homolysis_kj_per_mol": 478.6}